## Conformers (calculated, gas phase, atoms numbered as in the SMILES, hydrogens last, ±0.4 kJ/mol)

### O[C@@H]1CCN[C@H]1NO[C@H](O)c1ccc2ccccc2c1

conformer: shape | relative energy (kJ/mol)
- 1: H21-O1-C2-C3 179°; N5-C6-N7-O8 -81°; C6-N7-O8-C9 108°; N7-O8-C9-O10 -82°; O8-C9-O10-H31 42°; hydrogen bond O10-H···N5 1.83 Å | 0.00
- 2: H21-O1-C2-C3 68°; N5-C6-N7-O8 -74°; C6-N7-O8-C9 141°; N7-O8-C9-O10 56°; O8-C9-O10-H31 -64° | 7.92
- 3: H21-O1-C2-C3 68°; N5-C6-N7-O8 -72°; C6-N7-O8-C9 140°; N7-O8-C9-O10 -60°; O8-C9-O10-H31 60° | 8.31
- 4: H21-O1-C2-C3 67°; N5-C6-N7-O8 -54°; C6-N7-O8-C9 -119°; N7-O8-C9-O10 -67°; O8-C9-O10-H31 65° | 9.23
- 5: H21-O1-C2-C3 -178°; N5-C6-N7-O8 -173°; C6-N7-O8-C9 -151°; N7-O8-C9-O10 60°; O8-C9-O10-H31 -58° | 11.71

### O[C@@H](ONc1c[nH]cn1)c1ncccn1

- 1: H16-O1-C2-O3 -105°; O1-C2-O3-N4 69°; C2-O3-N4-C5 135°; O3-N4-C5-C6 -28°; O1-C2-C10-N11 -10°; hydrogen bond O1-H···N11 2.02 Å | 0.00
- 2: H16-O1-C2-O3 -107°; O1-C2-O3-N4 72°; C2-O3-N4-C5 -115°; O3-N4-C5-C6 39°; O1-C2-C10-N11 173°; hydrogen bond O1-H···N15 2.00 Å | 1.47
- 3: H16-O1-C2-O3 -86°; O1-C2-O3-N4 -76°; C2-O3-N4-C5 -131°; O3-N4-C5-C6 31°; O1-C2-C10-N11 160°; hydrogen bond O1-H···N15 2.11 Å | 5.28
- 4: H16-O1-C2-O3 -86°; O1-C2-O3-N4 -79°; C2-O3-N4-C5 115°; O3-N4-C5-C6 -58°; O1-C2-C10-N11 156°; hydrogen bond O1-H···N15 2.09 Å | 6.84

### O[C@@H](ONc1ccccc1F)[C@@H]1CC[C@@H]2CCC[C@H]2C1

- 1: H21-O1-C2-O3 -72°; O1-C2-O3-N4 -67°; C2-O3-N4-C5 -142°; O3-N4-C5-C6 42°; O1-C2-C12-C13 -58°; C2 on C12 axial; C16 on C15 equatorial; C18 on C19 equatorial | 0.00
- 2: H21-O1-C2-O3 65°; O1-C2-O3-N4 -60°; C2-O3-N4-C5 127°; O3-N4-C5-C6 -35°; O1-C2-C12-C13 64° | 6.10
- 3: H21-O1-C2-O3 66°; O1-C2-O3-N4 -63°; C2-O3-N4-C5 127°; O3-N4-C5-C6 -37°; O1-C2-C12-C13 180° | 6.51
- 4: H21-O1-C2-O3 66°; O1-C2-O3-N4 -63°; C2-O3-N4-C5 127°; O3-N4-C5-C6 -33°; O1-C2-C12-C13 -63° | 7.20
- 5: H21-O1-C2-O3 69°; O1-C2-O3-N4 -63°; C2-O3-N4-C5 -120°; O3-N4-C5-C6 30°; O1-C2-C12-C13 63° | 9.27